**Computed electron affinities of radicals (gas phase, 298.15 K, from a machine-learned potential, ±0.8 kcal/mol)**

| radical | anion | electron affinity (kcal/mol) |
| --- | --- | --- |
| c1cnnc(Cc2c[nH]c3c2CCC(CCCC2CCCC2)[N]3)c1 | c1cnnc(Cc2c[nH]c3c2CCC(CCCC2CCCC2)[N-]3)c1 | 30.2 |
| C1=C(Cc2cccnn2)C2=C([N]1)NC(CCCC1CCCC1)CC2 | c1cnnc(Cc2c[n-]c3c2CCC(CCCC2CCCC2)N3)c1 | 41.1 |
| c1cnn(C[N]C2Cc3cocc32)c1 | c1cnn(C[N-]C2Cc3cocc32)c1 | 45.9 |